Enthalpies of isomers (calculated, isolated molecules, 298.15 K)

**C6H7FO3 (±0.2 kcal/mol)**

{"isomer": "O=C[C@@H]1C(=O)OC[C@@H]1CF", "enthalpy_above_the_lowest_of_these_kcal_per_mol": 2.2}
{"isomer": "O=C[C@@H]1C(=O)OC[C@H]1CF", "enthalpy_above_the_lowest_of_these_kcal_per_mol": 0.0}

**C9H6N2O3 (±0.6 kcal/mol)**

{"isomer": "O=[N+]([O-])c1ccc(-c2ccncc2)o1", "enthalpy_above_the_lowest_of_these_kcal_per_mol": 38.4}
{"isomer": "N#Cc1ccccc1C(=O)C[N+](=O)[O-]", "enthalpy_above_the_lowest_of_these_kcal_per_mol": 29.7}
{"isomer": "O=[N+]([O-])c1coc(-c2ccccc2)n1", "enthalpy_above_the_lowest_of_these_kcal_per_mol": 28.3}
{"isomer": "N#Cc1ccc(OC=O)c(/C=N/O)c1", "enthalpy_above_the_lowest_of_these_kcal_per_mol": 0.0}

**C13H12BrFN4O2S (±0.3 kcal/mol)**

{"isomer": "C[C@@]1(/C(Br)=C(\\O)n2cncn2)C[C@H]1Oc1c(S)ccnc1F", "enthalpy_above_the_lowest_of_these_kcal_per_mol": 2.9}
{"isomer": "C[C@@]1(/C(Br)=C(\\O)n2cncn2)C[C@@H]1Oc1c(S)ccnc1F", "enthalpy_above_the_lowest_of_these_kcal_per_mol": 2.9}
{"isomer": "C[C@@]1(/C(Br)=C(/O)n2cncn2)C[C@H]1Oc1c(S)ccnc1F", "enthalpy_above_the_lowest_of_these_kcal_per_mol": 0.7}
{"isomer": "C[C@@]1(/C(Br)=C(/O)n2cncn2)C[C@@H]1Oc1c(S)ccnc1F", "enthalpy_above_the_lowest_of_these_kcal_per_mol": 0.0}

**C6H9F3N2O2 (±0.2 kcal/mol)**

{"isomer": "CO/C(CC(N)=O)=N\\CC(F)(F)F", "enthalpy_above_the_lowest_of_these_kcal_per_mol": 1.7}
{"isomer": "CO/C(CC(N)=O)=N/CC(F)(F)F", "enthalpy_above_the_lowest_of_these_kcal_per_mol": 0.0}

**C6H17BOSi (±0.4 kcal/mol)**

{"isomer": "COCCB[Si](C)(C)C", "enthalpy_above_the_lowest_of_these_kcal_per_mol": 34.3}
{"isomer": "C[Si](C)(C)CBCCO", "enthalpy_above_the_lowest_of_these_kcal_per_mol": 0.0}

**C6H10F4N2 (±0.2 kcal/mol)**

{"isomer": "FCN[C@@H]1CC[C@@H](C(F)(F)F)N1", "enthalpy_above_the_lowest_of_these_kcal_per_mol": 0.2}
{"isomer": "FCN[C@@H]1CC[C@H](C(F)(F)F)N1", "enthalpy_above_the_lowest_of_these_kcal_per_mol": 0.0}